# Proton affinities (calculated, isolated molecules, 298.15 K, ±0.5 kcal/mol)

## CCc1nccc(Cc2ccccc2)n1

ion formed,atom,proton affinity (kcal/mol)
CCc1nccc(Cc2ccccc2)[nH+]1,N,228.4
CCc1nc(Cc2ccccc2)cc[nH+]1,N,225.7

## CSc1ccc(F)s1

ion formed,atom,proton affinity (kcal/mol)
C[SH+]c1ccc(F)s1,S,194.9

## C#CCC1CCC(C(C)=O)C1

ion formed,atom,proton affinity (kcal/mol)
C#CCC1CCC(C(C)=[OH+])C1,O,209.9